Computed reaction enthalpies from bond strengths (isolated molecules, 298.15 K, bond dissociation enthalpies in kJ/mol, ±2 kJ/mol)

CS(=O)(=O)C1CCN(N)C(=O)C1 + hydrogen fluoride (F) → CS(=O)(=O)C1CCN(F)C(=O)C1 + ammonia (N): ΔH 141.5 kJ/mol
  broken: N-N in CS(=O)(=O)C1CCN(N)C(=O)C1 319.2, F-H in hydrogen fluoride (F) 570.3
  formed: N-F in CS(=O)(=O)C1CCN(F)C(=O)C1 299.4, N-H in ammonia (N) 448.6